Computed positions (pm) and forces (nN, ±0.014), a distorted molecule. Atoms in the order of the SMILES, hydrogens last

**O=C(O)[C@H](CCl)NCCl**

Energy above the relaxed shape: 60 zJ

atom x y z Fx Fy Fz
O1 -239.5 137.5 66.1 -1.757 0.438 0.745
C2 -140.0 125.2 3.7 3.283 0.549 -1.840
O3 -92.9 219.1 -85.7 0.715 -2.507 0.886
C4 -50.6 -2.3 19.1 1.349 2.900 -0.856
C5 -34.5 -35.2 168.0 5.403 -0.536 -3.996
Cl6 74.4 82.6 245.7 -0.178 -0.035 0.051
N7 77.0 15.5 -59.7 -4.090 -0.107 0.436
C8 111.8 -89.8 -143.9 1.776 -0.892 0.597
Cl9 140.6 -248.3 -54.2 -0.006 -0.244 0.075
H10 -6.5 180.2 -118.7 -1.742 0.710 0.707
H11 -107.3 -79.3 -27.6 -0.659 -1.372 -0.493
H12 -125.2 -31.8 211.0 -4.807 0.223 2.713
H13 12.7 -132.9 173.7 -0.127 0.090 0.514
H14 148.3 42.4 1.5 2.240 0.708 1.627
H15 209.7 -72.1 -190.6 -1.094 0.067 -0.193
H16 31.8 -114.3 -210.3 -0.304 0.007 -0.974